Calculated reaction enthalpies from bond strengths (gas phase, 298.15 K, bond dissociation enthalpies in kJ/mol, ±2 kJ/mol)

NC(=O)c1ccc(C2CC2)nn1 + water (O) -> hydroxylamine (NO) + O=Cc1ccc(C2CC2)nn1
Broken: N-C in NC(=O)c1ccc(C2CC2)nn1 442.2, O-H in water (O) 496.4
Formed: N-O in hydroxylamine (NO) 265.9, C-H in O=Cc1ccc(C2CC2)nn1 392.6
ΔH = 938.6 - 658.5 = 280.1 kJ/mol